Bond dissociation enthalpies (computed, isolated molecules, 298.15 K, from a machine-learned potential, ±1.8 kJ/mol)

**NCCS**

bond: radicals formed, bond dissociation enthalpy (kJ/mol)
C-S: [CH2]CN + [SH] (sulfanyl radical), 317
C-C: [CH2]N + [CH2]S, 323
C-N: [NH2] (amino radical) + [CH2]CS, 358
S-H: NCC[S] + [H] (hydrogen atom), 364
C-H: N[CH]CS + [H] (hydrogen atom), 379
C-H: NC[CH]S + [H] (hydrogen atom), 389
N-H: [NH]CCS + [H] (hydrogen atom), 418

**NCC[SiH3]**

C-C: [CH2]N + [CH2][SiH3], 333
C-N: [NH2] (amino radical) + [CH2]C[SiH3], 350
C-Si: [CH2]CN + [SiH3], 361
C-H: N[CH]C[SiH3] + [H] (hydrogen atom), 381
Si-H: NCC[SiH2] + [H] (hydrogen atom), 388
C-H: NC[CH][SiH3] + [H] (hydrogen atom), 406
N-H: [NH]CC[SiH3] + [H] (hydrogen atom), 419

**O=C(O)CCC1CCC1**

C-C: [CH2]C(=O)O + [CH2]C1CCC1, 357
C-C: [CH2]CC(=O)O + [CH]1CCC1, 379
C-C: O=[C]O + [CH2]CC1CCC1, 390
C-H: O=C(O)[CH]CC1CCC1 + [H] (hydrogen atom), 393
C-H: O=C(O)CC[C]1CCC1 + [H] (hydrogen atom), 412
C-H: O=C(O)C[CH]C1CCC1 + [H] (hydrogen atom), 415
C-H: O=C(O)CCC1[CH]CC1 + [H] (hydrogen atom), 420
C-H: O=C(O)CCC1C[CH]C1 + [H] (hydrogen atom), 423
O-H: [O]C(=O)CCC1CCC1 + [H] (hydrogen atom), 458
C-O: O=[C]CCC1CCC1 + [OH] (hydroxyl radical), 458

**O=C(O)CCC1CO1**

C-C: [CH2]C(=O)O + [CH2]C1CO1, 354
C-C: O=[C]O + [CH2]CC1CO1, 393
C-H: O=C(O)[CH]CC1CO1 + [H] (hydrogen atom), 397
C-C: [CH2]CC(=O)O + [CH]1CO1, 405
C-H: O=C(O)C[CH]C1CO1 + [H] (hydrogen atom), 415
C-H: O=C(O)CC[C]1CO1 + [H] (hydrogen atom), 431
C-H: O=C(O)CCC1[CH]O1 + [H] (hydrogen atom), 434
C-O: O=[C]CCC1CO1 + [OH] (hydroxyl radical), 459
O-H: [O]C(=O)CCC1CO1 + [H] (hydrogen atom), 461

**O=C(O)CCCCF**

C-C: [CH2]C(=O)O + [CH2]CCF, 362
C-C: [CH2]CC(=O)O + [CH2]CF, 380
C-C: [CH2]CCC(=O)O + [CH2]F, 387
C-C: O=[C]O + [CH2]CCCF, 391
C-H: O=C(O)[CH]CCCF + [H] (hydrogen atom), 395
C-H: O=C(O)CCC[CH]F + [H] (hydrogen atom), 417
C-H: O=C(O)C[CH]CCF + [H] (hydrogen atom), 419
C-H: O=C(O)CC[CH]CF + [H] (hydrogen atom), 421
C-O: O=[C]CCCCF + [OH] (hydroxyl radical), 459
O-H: [O]C(=O)CCCCF + [H] (hydrogen atom), 460
C-F: [CH2]CCCC(=O)O + [F] (fluorine atom), 475

**O=C(O)CCCCl**

C-Cl: [CH2]CCC(=O)O + [Cl] (chlorine atom), 359
C-C: [CH2]C(=O)O + [CH2]CCl, 363
C-C: [CH2]CC(=O)O + [CH2]Cl, 374
C-C: O=[C]O + [CH2]CCCl, 393
C-H: O=C(O)[CH]CCCl + [H] (hydrogen atom), 399
C-H: O=C(O)CC[CH]Cl + [H] (hydrogen atom), 410
C-H: O=C(O)C[CH]CCl + [H] (hydrogen atom), 416
C-O: O=[C]CCCCl + [OH] (hydroxyl radical), 460
O-H: [O]C(=O)CCCCl + [H] (hydrogen atom), 462

**O=C(O)CCCl**

C-Cl: [CH2]CC(=O)O + [Cl] (chlorine atom), 352
C-C: [CH2]C(=O)O + [CH2]Cl, 353
C-C: O=[C]O + [CH2]CCl, 384
C-H: O=C(O)[CH]CCl + [H] (hydrogen atom), 399
C-H: O=C(O)C[CH]Cl + [H] (hydrogen atom), 410
C-O: O=[C]CCCl + [OH] (hydroxyl radical), 459
O-H: [O]C(=O)CCCl + [H] (hydrogen atom), 464

**O=C(O)CCF**

C-C: [CH2]C(=O)O + [CH2]F, 367
C-C: O=[C]O + [CH2]CF, 389
C-H: O=C(O)[CH]CF + [H] (hydrogen atom), 401
C-H: O=C(O)C[CH]F + [H] (hydrogen atom), 420
C-O: O=[C]CCF + [OH] (hydroxyl radical), 460
O-H: [O]C(=O)CCF + [H] (hydrogen atom), 462
C-F: [CH2]CC(=O)O + [F] (fluorine atom), 469